**Enthalpies of homolysis, computed (isolated molecules, 298.15 K, ±0.6 kcal/mol)**

C=CC(SC=CN(C)C)c1ccccc1

bond: radicals formed; enthalpy of homolysis (kcal/mol)
C-C: vinyl radical, [CH]=C + CN(C)C=CS[CH]c1ccccc1; 84.0
C-S: C=C[CH]c1ccccc1 + CN(C)C=C[S]; 37.3
C-S: C=CC([S])c1ccccc1 + [CH]=CN(C)C; 88.4
C-N: [CH]=CSC(C=C)c1ccccc1 + C[N]C; 96.3
C-N: C=CC(SC=C[N]C)c1ccccc1 + methyl radical, [CH3]; 64.7
C-C: C=C[CH]SC=CN(C)C + phenyl radical, [c]1ccccc1; 84.2
C-H: [CH]=CC(SC=CN(C)C)c1ccccc1 + hydrogen atom, [H]; 111.4
C-H: C=[C]C(SC=CN(C)C)c1ccccc1 + hydrogen atom, [H]; 107.2
C-H: C=C[C](SC=CN(C)C)c1ccccc1 + hydrogen atom, [H]; 76.7
C-H: C=CC(S[C]=CN(C)C)c1ccccc1 + hydrogen atom, [H]; 103.3
C-H: C=CC(SC=[C]N(C)C)c1ccccc1 + hydrogen atom, [H]; 104.1
C-H: [CH2]N(C)C=CSC(C=C)c1ccccc1 + hydrogen atom, [H]; 90.7
C-H: C=CC(SC=CN(C)C)c1[c]cccc1 + hydrogen atom, [H]; 112.5
C-H: C=CC(SC=CN(C)C)c1c[c]ccc1 + hydrogen atom, [H]; 111.7
C-H: C=CC(SC=CN(C)C)c1cc[c]cc1 + hydrogen atom, [H]; 112.6

CC(=O)C1CCCC(N)C1

C-C: methyl radical, [CH3] + NC1CCCC([C]=O)C1; 83.8
C-C: acetyl radical, C[C]=O + NC1C[CH]CCC1; 82.1
C-N: CC(=O)C1C[CH]CCC1 + amino radical, [NH2]; 86.5
C-H: [CH2]C(=O)C1CCCC(N)C1 + hydrogen atom, [H]; 96.0
C-H: CC(=O)[C]1CCCC(N)C1 + hydrogen atom, [H]; 88.5
C-H: CC(=O)C1[CH]CCC(N)C1 + hydrogen atom, [H]; 99.8
C-H: CC(=O)C1C[CH]CC(N)C1 + hydrogen atom, [H]; 98.8
C-H: CC(=O)C1CC[CH]C(N)C1 + hydrogen atom, [H]; 99.9
C-H: CC(=O)C1CCC[C](N)C1 + hydrogen atom, [H]; 91.0
N-H: CC(=O)C1CCCC([NH])C1 + hydrogen atom, [H]; 100.5
C-H: CC(=O)C1[CH]C(N)CCC1 + hydrogen atom, [H]; 100.0

CC(C)c1cccc2cc(C(=O)O)[nH]c12

C-C: methyl radical, [CH3] + C[CH]c1cccc2cc(C(=O)O)[nH]c12; 76.0
C-C: isopropyl radical, C[CH]C + O=C(O)c1cc2ccc[c]c2[nH]1; 102.4
C-C: CC(C)c1cccc2c[c][nH]c12 + O=[C]O; 116.0
C-O: CC(C)c1cccc2cc([C]=O)[nH]c12 + hydroxyl radical, [OH]; 110.1
C-H: [CH2]C(C)c1cccc2cc(C(=O)O)[nH]c12 + hydrogen atom, [H]; 100.8
C-H: C[C](C)c1cccc2cc(C(=O)O)[nH]c12 + hydrogen atom, [H]; 86.8
C-H: CC(C)c1[c]ccc2cc(C(=O)O)[nH]c12 + hydrogen atom, [H]; 112.1
C-H: CC(C)c1c[c]cc2cc(C(=O)O)[nH]c12 + hydrogen atom, [H]; 113.0
C-H: CC(C)c1cc[c]c2cc(C(=O)O)[nH]c12 + hydrogen atom, [H]; 113.6
C-H: CC(C)c1cccc2[c]c(C(=O)O)[nH]c12 + hydrogen atom, [H]; 120.6
O-H: CC(C)c1cccc2cc(C([O])=O)[nH]c12 + hydrogen atom, [H]; 111.4
N-H: CC(C)c1cccc2c1[N]C(C(=O)O)=C2 + hydrogen atom, [H]; 95.4

CC(=O)Nc1cc(Br)c2c(c1)OC(B(O)O)C2

C-C: methyl radical, [CH3] + O=[C]Nc1cc(Br)c2c(c1)OC(B(O)O)C2; 88.1
C-N: acetyl radical, C[C]=O + [NH]c1cc(Br)c2c(c1)OC(B(O)O)C2; 82.9
C-N: CC([NH])=O + OB(O)C1Cc2c(Br)c[c]cc2O1; 109.6
C-Br: CC(=O)Nc1c[c]c2c(c1)OC(B(O)O)C2 + bromine atom, [Br]; 83.2
C-B: CC(=O)Nc1cc(Br)c2c(c1)O[CH]C2 + O[B]O; 98.7
B-O: CC(=O)Nc1cc(Br)c2c(c1)OC([B]O)C2 + hydroxyl radical, [OH]; 151.1
C-H: [CH2]C(=O)Nc1cc(Br)c2c(c1)OC(B(O)O)C2 + hydrogen atom, [H]; 97.9
N-H: CC(=O)[N]c1cc(Br)c2c(c1)OC(B(O)O)C2 + hydrogen atom, [H]; 96.0
C-H: CC(=O)Nc1[c]c(Br)c2c(c1)OC(B(O)O)C2 + hydrogen atom, [H]; 115.1
C-H: CC(=O)Nc1[c]c2c(c(Br)c1)CC(B(O)O)O2 + hydrogen atom, [H]; 115.6
C-H: CC(=O)Nc1cc(Br)c2c(c1)O[C](B(O)O)C2 + hydrogen atom, [H]; 84.4
O-H: CC(=O)Nc1cc(Br)c2c(c1)OC(B([O])O)C2 + hydrogen atom, [H]; 118.8
C-H: CC(=O)Nc1cc(Br)c2c(c1)OC(B(O)O)[CH]2 + hydrogen atom, [H]; 84.5

O=[N+]([O-])c1ncccc1Cc1ccccc1

C-C: O=[N+]([O-])c1[c]cccn1 + benzyl radical, [CH2]c1ccccc1; 92.6
C-C: [CH2]c1cccnc1[N+](=O)[O-] + phenyl radical, [c]1ccccc1; 92.3
C-H: O=[N+]([O-])c1n[c]ccc1Cc1ccccc1 + hydrogen atom, [H]; 109.4
C-H: O=[N+]([O-])c1nc[c]cc1Cc1ccccc1 + hydrogen atom, [H]; 114.0
C-H: O=[N+]([O-])c1ncc[c]c1Cc1ccccc1 + hydrogen atom, [H]; 112.9
C-H: O=[N+]([O-])c1ncccc1[CH]c1ccccc1 + hydrogen atom, [H]; 84.7
C-H: O=[N+]([O-])c1ncccc1Cc1[c]cccc1 + hydrogen atom, [H]; 112.5
C-H: O=[N+]([O-])c1ncccc1Cc1c[c]ccc1 + hydrogen atom, [H]; 112.8
C-H: O=[N+]([O-])c1ncccc1Cc1cc[c]cc1 + hydrogen atom, [H]; 113.0
C-N: O=[N+][O-] + [c]1ncccc1Cc1ccccc1; 65.0

1-methylthionaphthalene, CSc1cccc2ccccc12

C-S: methyl radical, [CH3] + [S]c1cccc2ccccc12; 65.0
C-S: C[S] + [c]1cccc2ccccc12; 86.1
C-H: [CH2]Sc1cccc2ccccc12 + hydrogen atom, [H]; 94.3
C-H: CSc1[c]ccc2ccccc12 + hydrogen atom, [H]; 113.2
C-H: CSc1c[c]cc2ccccc12 + hydrogen atom, [H]; 112.7
C-H: CSc1cc[c]c2ccccc12 + hydrogen atom, [H]; 113.1
C-H: CSc1cccc2[c]cccc12 + hydrogen atom, [H]; 113.0
C-H: CSc1cccc2c[c]ccc12 + hydrogen atom, [H]; 112.9
C-H: CSc1cccc2cc[c]cc12 + hydrogen atom, [H]; 112.6
C-H: CSc1cccc2ccc[c]c12 + hydrogen atom, [H]; 112.9